## Calculated reaction enthalpies from bond strengths (isolated molecules, 298.15 K, bond dissociation enthalpies in kJ/mol, machine-learned potential, ±2 kJ/mol)

CC(=O)Nc1cc(C(=O)O)n[nH]1 + hydrogen fluoride (F) → O=C(O)F + CC(=O)Nc1ccn[nH]1
Broken: C-C in CC(=O)Nc1cc(C(=O)O)n[nH]1 466, F-H in hydrogen fluoride (F) 570
Formed: C-F in O=C(O)F 509, C-H in CC(=O)Nc1ccn[nH]1 490
ΔH = 1036 - 999 = 37 kJ/mol

CC(=O)Nc1cc(Cl)n[nH]1 + hydrogen fluoride (F) → Fc1cc(Cl)n[nH]1 + acetamide (CC(N)=O)
Broken: C-N in CC(=O)Nc1cc(Cl)n[nH]1 495, F-H in hydrogen fluoride (F) 570
Formed: C-F in Fc1cc(Cl)n[nH]1 535, N-H in acetamide (CC(N)=O) 467
ΔH = 1065 - 1002 = 63 kJ/mol

CC(=O)Nc1cc(F)[nH]n1 + ammonia (N) → acetamide (CC(N)=O) + Nc1cc(F)[nH]n1
Broken: C-N in CC(=O)Nc1cc(F)[nH]n1 354, N-H in ammonia (N) 449
Formed: C-N in acetamide (CC(N)=O) 410, N-H in Nc1cc(F)[nH]n1 381
ΔH = 803 - 791 = 12 kJ/mol